Enthalpies of homolysis, computed (gas phase, 298.15 K, ±0.6 kcal/mol)

CC(C)(C)CCc1cccc(Cl)c1

bond: radicals formed | enthalpy of homolysis (kcal/mol)
- C-H: CC(C)(C)CCc1cc[c]c(Cl)c1 + [H] | 114.7
- C-H: CC(C)(C)CCc1[c]c(Cl)ccc1 + [H] | 114.3
- C-H: CC(C)(C)CCc1[c]ccc(Cl)c1 + [H] | 113.3
- C-H: CC(C)(C)CCc1c[c]cc(Cl)c1 + [H] | 112.7
- C-C: [CH2]CC(C)(C)C + Clc1c[c]ccc1 | 102.8
- C-H: [CH2]C(C)(C)CCc1cccc(Cl)c1 + [H] | 102.0
- C-H: CC(C)(C)[CH]Cc1cccc(Cl)c1 + [H] | 99.7
- C-Cl: CC(C)(C)CCc1c[c]ccc1 + [Cl] | 97.0
- C-H: CC(C)(C)C[CH]c1cccc(Cl)c1 + [H] | 86.9
- C-C: C[C](C)C + [CH2]Cc1cccc(Cl)c1 | 86.6
- C-C: [CH3] + C[C](C)CCc1cccc(Cl)c1 | 86.3
- C-C: [CH2]C(C)(C)C + [CH2]c1cccc(Cl)c1 | 77.5

CC(C)(C)CCc1cccc(S(C)(=O)=O)c1

- C-H: CC(C)(C)CCc1cc[c]c(S(C)(=O)=O)c1 + [H] | 114.7
- C-H: CC(C)(C)CCc1[c]c(S(C)(=O)=O)ccc1 + [H] | 114.2
- C-H: CC(C)(C)CCc1c[c]cc(S(C)(=O)=O)c1 + [H] | 113.0
- C-H: CC(C)(C)CCc1[c]ccc(S(C)(=O)=O)c1 + [H] | 112.8
- C-H: [CH2]S(=O)(=O)c1cccc(CCC(C)(C)C)c1 + [H] | 104.3
- C-C: [CH2]CC(C)(C)C + CS(=O)(=O)c1c[c]ccc1 | 103.4
- C-H: [CH2]C(C)(C)CCc1cccc(S(C)(=O)=O)c1 + [H] | 101.9
- C-H: CC(C)(C)[CH]Cc1cccc(S(C)(=O)=O)c1 + [H] | 99.7
- C-H: CC(C)(C)C[CH]c1cccc(S(C)(=O)=O)c1 + [H] | 87.7
- C-C: C[C](C)C + [CH2]Cc1cccc(S(C)(=O)=O)c1 | 86.8
- C-C: [CH3] + C[C](C)CCc1cccc(S(C)(=O)=O)c1 | 86.1
- C-S: CC(C)(C)CCc1c[c]ccc1 + C[S](=O)=O | 83.4
- C-C: [CH2]C(C)(C)C + [CH2]c1cccc(S(C)(=O)=O)c1 | 77.9
- C-S: CC(C)(C)CCc1cccc([S](=O)=O)c1 + [CH3] | 71.6

CC(C)(C)c1cccc(CCBr)c1

- C-H: CC(C)(C)c1cc[c]c(CCBr)c1 + [H] | 113.0
- C-H: CC(C)(C)c1c[c]cc(CCBr)c1 + [H] | 112.4
- C-H: CC(C)(C)c1[c]ccc(CCBr)c1 + [H] | 111.7
- C-H: CC(C)(C)c1[c]c(CCBr)ccc1 + [H] | 111.3
- C-H: [CH2]C(C)(C)c1cccc(CCBr)c1 + [H] | 102.1
- C-C: CC(C)(C)c1c[c]ccc1 + [CH2]CBr | 100.8
- C-H: CC(C)(C)c1cccc(C[CH]Br)c1 + [H] | 99.3
- C-C: C[C](C)C + BrCCc1c[c]ccc1 | 98.5
- C-H: CC(C)(C)c1cccc([CH]CBr)c1 + [H] | 86.7
- C-C: [CH2]c1cccc(C(C)(C)C)c1 + [CH2]Br | 78.1
- C-C: [CH3] + C[C](C)c1cccc(CCBr)c1 | 75.9
- C-Br: [CH2]Cc1cccc(C(C)(C)C)c1 + [Br] | 71.9

CC(C)(C)c1cccc(CCC#N)c1

- C-C: [CH2]Cc1cccc(C(C)(C)C)c1 + [C]#N | 122.0
- C-H: CC(C)(C)c1cc[c]c(CCC#N)c1 + [H] | 112.8
- C-H: CC(C)(C)c1c[c]cc(CCC#N)c1 + [H] | 112.4
- C-H: CC(C)(C)c1[c]ccc(CCC#N)c1 + [H] | 111.8
- C-H: CC(C)(C)c1[c]c(CCC#N)ccc1 + [H] | 111.7
- C-C: CC(C)(C)c1c[c]ccc1 + [CH2]CC#N | 104.3
- C-H: [CH2]C(C)(C)c1cccc(CCC#N)c1 + [H] | 102.1
- C-C: C[C](C)C + N#CCCc1c[c]ccc1 | 99.1
- C-H: CC(C)(C)c1cccc(C[CH]C#N)c1 + [H] | 93.6
- C-H: CC(C)(C)c1cccc([CH]CC#N)c1 + [H] | 89.9
- C-C: [CH3] + C[C](C)c1cccc(CCC#N)c1 | 76.0
- C-C: [CH2]c1cccc(C(C)(C)C)c1 + [CH2]C#N | 71.7